## Bond lengths and angles, computed (isolated molecules, atoms numbered as in the SMILES, hydrogens last)

### Cc1cccc(/C=C/CC(C)(C)C)c1

bond	length (Å)
C1-C2	1.503
C2:C3	1.399
C3:C4	1.386
C4:C5	1.391
C5:C6	1.395
C6-C7	1.468
C7=C8	1.338
C8-C9	1.495
C9-C10	1.542
C10-C11	1.526
C10-C12	1.526
C10-C13	1.527
C6:C14	1.401
C14:C2	1.388
C1-H15	1.090
C1-H16	1.088
C1-H17	1.090
C3-H18	1.082
C4-H19	1.081
C5-H20	1.082
C7-H21	1.086
C8-H22	1.085
C9-H23	1.093
C9-H24	1.095
C11-H25	1.091
C11-H26	1.092
C11-H27	1.090
C12-H28	1.091
C12-H29	1.091
C12-H30	1.091
C13-H31	1.092
C13-H32	1.090
C13-H33	1.091
C14-H34	1.082

angle	value (degrees)
C1-C2-C3	120.3
C1-C2-C14	120.9
C3-C2-C14	118.8
C2-C3-C4	120.4
C3-C4-C5	120.1
C4-C5-C6	120.7
C5-C6-C7	118.8
C5-C6-C14	118.2
C7-C6-C14	123.0
C6-C7-C8	127.0
C7-C8-C9	123.8
C8-C9-C10	114.9
C9-C10-C11	110.1
C9-C10-C12	108.0

### CC(=O)OCNc1cccc(-c2ccccc2)c1

bond	length (Å)
C1-C2	1.498
C2=O3	1.207
C2-O4	1.345
O4-C5	1.454
C5-N6	1.411
N6-C7	1.398
C7:C8	1.399
C8:C9	1.385
C9:C10	1.391
C10:C11	1.395
C11-C12	1.480
C12:C13	1.397
C13:C14	1.390
C14:C15	1.391
C15:C16	1.391
C16:C17	1.389
C11:C18	1.398
C18:C7	1.395
C17:C12	1.398
C1-H19	1.084
C1-H20	1.088
C1-H21	1.088
C5-H22	1.085
C5-H23	1.085
N6-H24	1.006
C8-H25	1.082
C9-H26	1.081
C10-H27	1.081
C13-H28	1.082
C14-H29	1.081
C15-H30	1.081
C16-H31	1.081
C17-H32	1.082
C18-H33	1.080

angle	value (degrees)
C1-C2-O3	125.5
C1-C2-O4	111.3
O3-C2-O4	123.3
C2-O4-C5	114.2
O4-C5-N6	114.6
C5-N6-C7	121.7
N6-C7-C8	118.5
N6-C7-C18	122.4
C8-C7-C18	119.1
C7-C8-C9	120.1
C8-C9-C10	120.8
C9-C10-C11	119.7
C10-C11-C12	120.7
C10-C11-C18	119.5

### N#CC/C(CCCO)=N/O

bond	length (Å)
N1#C2	1.156
C2-C3	1.464
C3-C4	1.509
C4-C5	1.497
C5-C6	1.535
C6-C7	1.521
C7-O8	1.414
C4=N9	1.278
N9-O10	1.408
C3-H11	1.092
C3-H12	1.088
C5-H13	1.087
C5-H14	1.091
C6-H15	1.094
C6-H16	1.090
C7-H17	1.095
C7-H18	1.089
O8-H19	0.962
O10-H20	0.960

angle	value (degrees)
N1-C2-C3	178.8
C2-C3-C4	111.8
C3-C4-C5	119.3
C3-C4-N9	113.7
C5-C4-N9	127.0
C4-C5-C6	112.2
C5-C6-C7	113.3
C6-C7-O8	112.4
C4-N9-O10	112.0

### N#CC/C(CCCO)=N\O

bond	length (Å)
N1#C2	1.156
C2-C3	1.460
C3-C4	1.510
C4-C5	1.496
C5-C6	1.534
C6-C7	1.522
C7-O8	1.416
C4=N9	1.279
N9-O10	1.404
C3-H11	1.091
C3-H12	1.090
C5-H13	1.090
C5-H14	1.088
C6-H15	1.090
C6-H16	1.092
C7-H17	1.088
C7-H18	1.095
O8-H19	0.962
O10-H20	0.960

angle	value (degrees)
N1-C2-C3	179.6
C2-C3-C4	113.4
C3-C4-C5	122.3
C3-C4-N9	120.7
C5-C4-N9	116.9
C4-C5-C6	111.9
C5-C6-C7	112.4
C6-C7-O8	112.7
C4-N9-O10	111.3

### 2-(4-(trifluoromethyl)phenyl)furan, FC(F)(F)c1ccc(-c2ccco2)cc1

bond	length (Å)
F1-C2	1.338
C2-F3	1.342
C2-F4	1.337
C2-C5	1.498
C5:C6	1.389
C6:C7	1.387
C7:C8	1.397
C8-C9	1.455
C9:C10	1.363
C10:C11	1.428
C11:C12	1.355
C12:O13	1.358
C8:C14	1.399
C14:C15	1.385
C15:C5	1.392
O13:C9	1.364
C6-H16	1.080
C7-H17	1.080
C10-H18	1.075
C11-H19	1.075
C12-H20	1.074
C14-H21	1.081
C15-H22	1.080

angle	value (degrees)
F1-C2-F3	106.7
F1-C2-F4	107.4
F1-C2-C5	112.0
F3-C2-F4	106.7
F3-C2-C5	111.7
F4-C2-C5	112.0
C2-C5-C6	119.9
C2-C5-C15	119.9
C6-C5-C15	120.2
C5-C6-C7	120.0
C6-C7-C8	120.4
C7-C8-C9	120.7
C7-C8-C14	119.0
C9-C8-C14	120.2